## Conformers (calculated, gas phase, atoms numbered as in the SMILES, hydrogens last, ±0.1 kcal/mol)

### C#CCC(=N)OCCO

conformer,shape,energy above the lowest (kcal/mol)
1,C2-C3-C4-N5 -1°; C3-C4-O6-C7 174°; C4-O6-C7-C8 72°; O6-C7-C8-O9 -96°; C7-C8-O9-H18 44°; hydrogen bond O9-H···N5 1.91 Å,0.00
2,C2-C3-C4-N5 0°; C3-C4-O6-C7 179°; C4-O6-C7-C8 86°; O6-C7-C8-O9 62°; C7-C8-O9-H18 -55°,1.90
3,C2-C3-C4-N5 0°; C3-C4-O6-C7 -179°; C4-O6-C7-C8 -83°; O6-C7-C8-O9 -179°; C7-C8-O9-H18 -74°,2.97

### C#CCC(=N)OCCOC

conformer,shape,energy above the lowest (kcal/mol)
1,C2-C3-C4-N5 0°; C3-C4-O6-C7 179°; C4-O6-C7-C8 -81°; O6-C7-C8-O9 -67°; C7-C8-O9-C10 177°,0.00
2,C2-C3-C4-N5 2°; C3-C4-O6-C7 -178°; C4-O6-C7-C8 179°; O6-C7-C8-O9 -70°; C7-C8-O9-C10 177°,0.03
3,C2-C3-C4-N5 1°; C3-C4-O6-C7 -179°; C4-O6-C7-C8 -179°; O6-C7-C8-O9 -179°; C7-C8-O9-C10 -178°,0.52
4,C2-C3-C4-N5 0°; C3-C4-O6-C7 179°; C4-O6-C7-C8 83°; O6-C7-C8-O9 174°; C7-C8-O9-C10 178°,0.63

### C#CCC(=N)OCN

conformer,shape,energy above the lowest (kcal/mol)
1,C2-C3-C4-N5 0°; C3-C4-O6-C7 -178°; C4-O6-C7-N8 -72°; O6-C7-N8-H15 64°,0.00
2,C2-C3-C4-N5 0°; C3-C4-O6-C7 180°; C4-O6-C7-N8 180°; O6-C7-N8-H15 61°,1.69
3,C2-C3-C4-N5 2°; C3-C4-O6-C7 -178°; C4-O6-C7-N8 71°; O6-C7-N8-H15 -92°,3.04

### C#CCC(=N)OCOc1ccccc1

conformer,shape,energy above the lowest (kcal/mol)
1,C2-C3-C4-N5 0°; C3-C4-O6-C7 -179°; C4-O6-C7-O8 179°; O6-C7-O8-C9 77°; C7-O8-C9-C10 171°,0.00
2,C2-C3-C4-N5 2°; C3-C4-O6-C7 -180°; C4-O6-C7-O8 -179°; O6-C7-O8-C9 78°; C7-O8-C9-C10 -9°,0.00
3,C2-C3-C4-N5 113°; C3-C4-O6-C7 175°; C4-O6-C7-O8 -176°; O6-C7-O8-C9 77°; C7-O8-C9-C10 -13°,2.08

### C#CCCC(=N)OCC(F)F

conformer,shape,energy above the lowest (kcal/mol)
1,C2-C3-C4-C5 60°; C3-C4-C5-N6 -114°; C4-C5-O7-C8 -176°; C5-O7-C8-C9 81°; O7-C8-C9-F10 64°,0.00
2,C2-C3-C4-C5 -60°; C3-C4-C5-N6 122°; C4-C5-O7-C8 175°; C5-O7-C8-C9 81°; O7-C8-C9-F10 178°,0.23
3,C2-C3-C4-C5 179°; C3-C4-C5-N6 -115°; C4-C5-O7-C8 179°; C5-O7-C8-C9 79°; O7-C8-C9-F10 59°,0.46
4,C2-C3-C4-C5 60°; C3-C4-C5-N6 -123°; C4-C5-O7-C8 -180°; C5-O7-C8-C9 180°; O7-C8-C9-F10 -175°,0.66

### C#CCCC(=N)OCCF

conformer,shape,energy above the lowest (kcal/mol)
1,C2-C3-C4-C5 -62°; C3-C4-C5-N6 112°; C4-C5-O7-C8 173°; C5-O7-C8-C9 -81°; O7-C8-C9-F10 -68°,0.00
2,C2-C3-C4-C5 179°; C3-C4-C5-N6 -116°; C4-C5-O7-C8 -178°; C5-O7-C8-C9 80°; O7-C8-C9-F10 65°,0.31
3,C2-C3-C4-C5 -64°; C3-C4-C5-N6 116°; C4-C5-O7-C8 177°; C5-O7-C8-C9 -179°; O7-C8-C9-F10 69°,0.38
4,C2-C3-C4-C5 -180°; C3-C4-C5-N6 120°; C4-C5-O7-C8 -180°; C5-O7-C8-C9 81°; O7-C8-C9-F10 67°,0.52